# Calculated reaction thermochemistry (isolated molecules, 298.15 K, machine-learned potential, ±0.7 kcal/mol)

| reaction | type | reaction enthalpy (kcal/mol) | Gibbs energy of reaction (kcal/mol) |
| --- | --- | --- | --- |
| NCOC(=O)c1cccc(Cc2ccccc2)c1 + methane, C → Cc1cccc(C(=O)OCN)c1 + toluene, Cc1ccccc1 | exchange of groups with methane | 2.5 | -1.5 |
| NCOC(=O)c1cccc(Cc2ccccc2)c1 + chlorine, ClCl → NCOC(=O)c1cc(Cc2ccccc2)ccc1Cl + hydrogen chloride, Cl | chlorination of the aromatic ring | -24.5 | -23.8 |
| CCCC(Br)S(C)=O + methane, C → ethane, CC + CCC(Br)S(C)=O | exchange of groups with methane | 2.7 | 2.0 |
| CCCC(Br)S(C)=O + methane, C → butane, CCCC + CS(=O)CBr | exchange of groups with methane | 7.1 | 5.3 |
| O=Cc1cccc(C(=O)CO)c1 + hydrogen cyanide, C#N → N#CC(O)c1cccc(C(=O)CO)c1 | addition of hydrogen cyanide to the carbonyl group | -8.1 | 2.9 |
| O=Cc1cccc(C(=O)CO)c1 + water, O → O=Cc1cccc(C(O)(O)CO)c1 | hydration of the carbonyl group | -5.5 | 6.4 |